Calculated isomers (isolated molecules, 298.15 K, ±1.4 kJ/mol)

**C5H8O4**

| isomer | enthalpy above the lowest of these (kJ/mol) |
| --- | --- |
| O=C(C[C@@H]1CO1)C(O)O | 189 |
| COC(=O)[C@@H](O)C(C)=O | 61 |
| CC(=O)[C@@H](O)CC(=O)O | 0 |

**C12H22O5S**

| isomer | enthalpy above the lowest of these (kJ/mol) |
| --- | --- |
| CO[C@@H]1CC[C@@]2(C)OC[C@H](OCS(C)(=O)=O)[C@@H]2C1 | 16 |
| CO[C@@H]1CC[C@@]2(C)OC[C@H](OCS(C)(=O)=O)[C@H]2C1 | 9 |
| CO[C@@H]1CC[C@]2(C)OC[C@@H](OCS(C)(=O)=O)[C@H]2C1 | 15 |
| CO[C@@H]1CC[C@]2(C)OC[C@@H](OCS(C)(=O)=O)[C@@H]2C1 | 0 |

**C13H26N8O2S**

| isomer | enthalpy above the lowest of these (kJ/mol) |
| --- | --- |
| Nc1cc(S(=O)(=O)N[C@@]2(N[C@@H]3CCCCN3)CCNCNC2)[nH]n1 | 2 |
| Nc1cc(S(=O)(=O)N[C@@]2(N[C@H]3CCCCN3)CCNCNC2)[nH]n1 | 0 |

**C17H23NO2S**

| isomer | enthalpy above the lowest of these (kJ/mol) |
| --- | --- |
| O=C(c1cnoc1C[C@@H]1CCC[C@@H]2CCCC[C@@H]21)[C@@H]1CS1 | 10 |
| O=C(c1cnoc1C[C@@H]1CCC[C@H]2CCCC[C@@H]21)[C@@H]1CS1 | 10 |
| O=C(c1cnoc1C[C@@H]1CCC[C@@H]2CCCC[C@H]21)[C@@H]1CS1 | 0 |
| O=C(c1cnoc1C[C@@H]1CCC[C@@H]2CCCC[C@@H]21)[C@H]1CS1 | 7 |